Calculated proton affinities of NC(=O)c1ccc(-c2ccccc2)s1 (isolated molecules, 298.15 K, from a machine-learned potential, ±0.6 kcal/mol)

| ion formed | atom | proton affinity (kcal/mol) |
| --- | --- | --- |
| NC(=[OH+])c1ccc(-c2ccccc2)s1 | O | 216.4 |